# Geometry, computed (isolated molecules, Å, at the energy minimum)

## CC[C@H]1CS[C@H](N(N)Cc2cnc3ccccc3c2)C[C@@H]1O, C17H23N3OS

Rotational constants (GHz): 0.633, 0.105, 0.102

45
C17H23N3OS
C 0.91 -1.69 -5.19
C 1.70 -0.45 -4.79
C 1.33 0.10 -3.41
C 2.24 1.27 -3.07
S 2.10 1.82 -1.34
C 0.26 1.90 -1.14
N -0.24 1.04 -0.08
N 0.07 -0.33 -0.32
C 0.24 1.47 1.24
C -0.47 0.74 2.33
C -1.89 0.78 2.39
N -2.62 0.17 3.29
C -1.96 -0.55 4.25
C -2.73 -1.22 5.23
C -2.12 -1.96 6.21
C -0.71 -2.05 6.26
C 0.06 -1.41 5.32
C -0.55 -0.65 4.30
C 0.19 0.02 3.29
C -0.44 1.73 -2.48
C -0.16 0.49 -3.33
O -0.95 -0.61 -2.94
H 1.08 -2.50 -4.48
H 1.22 -2.03 -6.18
H -0.16 -1.50 -5.21
H 1.55 0.34 -5.53
H 2.77 -0.68 -4.80
H 1.50 -0.68 -2.67
H 3.29 0.99 -3.18
H 2.06 2.12 -3.73
H 0.06 2.91 -0.79
H 1.07 -0.48 -0.18
H -0.43 -0.87 0.37
H 1.33 1.33 1.33
H 0.04 2.54 1.32
H -2.43 1.33 1.63
H -3.81 -1.13 5.17
H -2.71 -2.47 6.96
H -0.24 -2.63 7.04
H 1.14 -1.48 5.35
H 1.27 -0.04 3.29
H -0.17 2.61 -3.07
H -1.51 1.77 -2.30
H -0.50 0.73 -4.34
H -0.71 -0.77 -2.01

## CC[C@H]1CS[C@@H](N(N)Cc2cnc3ccccc3c2)C[C@H]1O, C17H23N3OS

Rotational constants (GHz): 0.840, 0.111, 0.105

45
C17H23N3OS
C -4.61 4.10 0.28
C -4.49 2.59 0.11
C -3.18 2.14 -0.51
C -1.99 2.46 0.39
S -0.40 2.06 -0.38
C -0.67 0.32 -0.79
N -0.67 -0.57 0.40
N -0.73 -1.91 -0.07
C 0.45 -0.37 1.35
C 1.81 -0.74 0.82
C 2.58 0.20 0.07
N 3.76 -0.05 -0.45
C 4.29 -1.29 -0.26
C 5.56 -1.58 -0.82
C 6.13 -2.81 -0.65
C 5.46 -3.81 0.09
C 4.23 -3.56 0.65
C 3.62 -2.30 0.48
C 2.36 -1.98 1.02
C -1.98 0.15 -1.56
C -3.22 0.64 -0.82
O -3.45 -0.11 0.36
H -4.44 4.62 -0.67
H -5.60 4.38 0.64
H -3.89 4.49 1.00
H -5.31 2.25 -0.54
H -4.63 2.09 1.06
H -3.03 2.67 -1.47
H -1.92 3.53 0.59
H -2.09 1.94 1.34
H 0.17 0.07 -1.45
H 0.20 -2.27 -0.24
H -1.16 -2.47 0.65
H 0.43 0.67 1.67
H 0.22 -1.00 2.21
H 2.19 1.20 -0.08
H 6.05 -0.79 -1.38
H 7.10 -3.02 -1.07
H 5.93 -4.78 0.22
H 3.72 -4.33 1.21
H 1.83 -2.72 1.62
H -2.10 -0.91 -1.79
H -1.88 0.70 -2.50
H -4.08 0.46 -1.47
H -2.57 -0.32 0.72

## CC[C@H]1CS[C@@H](N(N)Cc2cnc3ccccc3c2)C[C@@H]1O, C17H23N3OS

Rotational constants (GHz): 0.749, 0.097, 0.096

45
C17H23N3OS
C -2.48 2.80 -3.31
C -1.90 4.10 -2.77
C -0.70 3.95 -1.83
C -1.11 3.34 -0.49
S 0.32 2.85 0.50
C 0.96 1.50 -0.61
N 0.63 0.17 -0.16
N -0.79 0.03 -0.03
C 1.33 -0.20 1.06
C 1.16 -1.67 1.36
C 1.48 -2.63 0.36
N 1.37 -3.92 0.51
C 0.93 -4.39 1.72
C 0.80 -5.78 1.89
C 0.36 -6.29 3.09
C 0.03 -5.43 4.16
C 0.14 -4.07 4.01
C 0.59 -3.52 2.78
C 0.72 -2.13 2.57
C 0.51 1.71 -2.05
C 0.47 3.18 -2.48
O 1.72 3.81 -2.23
H -3.36 3.01 -3.93
H -1.76 2.27 -3.94
H -2.79 2.13 -2.52
H -1.60 4.74 -3.60
H -2.68 4.65 -2.23
H -0.31 4.95 -1.63
H -1.67 4.06 0.11
H -1.74 2.46 -0.63
H 2.04 1.60 -0.55
H -1.00 -0.96 -0.05
H -1.07 0.40 0.88
H 2.39 0.02 0.90
H 0.99 0.39 1.92
H 1.83 -2.28 -0.61
H 1.06 -6.42 1.06
H 0.26 -7.36 3.22
H -0.31 -5.84 5.09
H -0.11 -3.40 4.82
H 0.46 -1.44 3.36
H 1.20 1.17 -2.69
H -0.48 1.26 -2.17
H 0.35 3.22 -3.56
H 1.78 3.95 -1.28

## N#CBCCl, C2H3BClN

Rotational constants (GHz): 9.767, 2.315, 2.067

8
C2H3BClN
N -2.15 -1.59 0.66
C -1.24 -0.87 0.65
B -0.07 0.13 0.63
C 0.48 0.62 -0.73
Cl 1.62 -0.78 -0.45
H 0.36 0.56 1.65
H -0.07 0.42 -1.64
H 1.08 1.52 -0.78